**Geometry and vibrations, calculated (isolated molecules, Å, at the energy minimum)**

CCO[C@@H]1OCC[C@H](C)[C@@H]1N, C8H17NO2:

Harmonic vibrations (cm^-1): 52, 84, 109, 136, 180, 217, 235, 250, 267, 288, 308, 322, 349, 397, 429, 526, 594, 631, 743, 803, 822, 880, 908, 916, 940, 947, 979, 1009, 1046, 1064, 1090, 1109, 1133, 1148, 1156, 1190, 1194, 1218, 1235, 1271, 1292, 1296, 1306, 1340, 1369, 1381, 1390, 1397, 1410, 1414, 1415, 1431, 1449, 1489, 1493, 1498, 1509, 1510, 1510, 1536, 1674, 2916, 2983, 3000, 3002, 3035, 3037, 3050, 3056, 3077, 3082, 3106, 3111, 3131, 3131, 3136, 3494, 3572
Zero-point energy: 665 kJ/mol
Entropy at 298.15 K (vibrations below 60 cm^-1 counted as 60): 445.6 J/(mol K)
Rotational constants (GHz): 2.163, 0.660, 0.564

28
C8H17NO2
C -2.144 -2.037 -2.869
C -1.496 -0.776 -2.355
O -1.000 -1.044 -1.048
C -0.467 0.066 -0.419
O 0.694 0.469 -1.123
C 1.240 1.661 -0.573
C 1.659 1.455 0.872
C 0.483 0.937 1.697
C 0.868 0.673 3.143
C -0.115 -0.302 1.019
N 0.787 -1.445 1.099
H -2.969 -2.334 -2.225
H -1.419 -2.848 -2.898
H -2.527 -1.878 -3.876
H -0.675 -0.461 -2.999
H -2.221 0.043 -2.300
H -1.189 0.902 -0.438
H 0.495 2.465 -0.635
H 2.082 1.926 -1.208
H 2.023 2.397 1.286
H 2.486 0.743 0.915
H -0.296 1.708 1.677
H 1.639 -0.092 3.196
H 0.010 0.319 3.715
H 1.240 1.583 3.613
H -1.041 -0.571 1.532
H 1.554 -1.300 0.452
H 0.298 -2.259 0.751

CCO[C@@H]1OCC[C@H](C)[C@H]1N, C8H17NO2:

Harmonic vibrations (cm^-1): 51, 75, 99, 136, 179, 222, 252, 278, 289, 298, 314, 337, 368, 420, 459, 492, 525, 591, 635, 823, 834, 880, 890, 918, 934, 983, 984, 1024, 1055, 1088, 1109, 1118, 1134, 1146, 1177, 1190, 1210, 1212, 1227, 1272, 1292, 1305, 1312, 1331, 1345, 1370, 1392, 1401, 1410, 1413, 1416, 1430, 1461, 1482, 1494, 1503, 1509, 1510, 1513, 1536, 1652, 2930, 2971, 2984, 3007, 3017, 3029, 3032, 3049, 3078, 3080, 3103, 3112, 3113, 3129, 3135, 3512, 3596
Zero-point energy: 665 kJ/mol
Entropy at 298.15 K (vibrations below 60 cm^-1 counted as 60): 445.4 J/(mol K)
Rotational constants (GHz): 1.974, 0.690, 0.538

28
C8H17NO2
C -1.607 1.969 3.227
C -1.382 1.860 1.740
O -0.616 0.684 1.502
C -0.267 0.511 0.173
O -1.439 0.249 -0.568
C -1.150 0.096 -1.948
C -0.225 -1.083 -2.176
C 1.061 -0.919 -1.371
C 1.964 -2.135 -1.523
C 0.711 -0.647 0.090
N 1.901 -0.286 0.851
H -2.123 1.085 3.594
H -0.659 2.061 3.753
H -2.215 2.844 3.451
H -2.328 1.793 1.202
H -0.832 2.727 1.359
H 0.209 1.426 -0.221
H -0.689 1.016 -2.332
H -2.108 -0.039 -2.444
H -0.736 -2.000 -1.871
H 0.007 -1.173 -3.239
H 1.594 -0.037 -1.741
H 2.925 -1.992 -1.031
H 2.164 -2.337 -2.575
H 1.487 -3.020 -1.097
H 0.182 -1.523 0.492
H 2.540 -1.067 0.901
H 1.629 -0.063 1.800

COC(=O)[C@@H]1C[C@@](Sc2nsnc2Br)(N(C)CCN)N1, C10H16BrN5O2S2:

Harmonic vibrations (cm^-1): 9, 28, 36, 44, 52, 53, 81, 94, 114, 136, 148, 165, 172, 198, 210, 220, 234, 260, 278, 282, 314, 322, 330, 352, 386, 404, 423, 466, 479, 507, 516, 539, 572, 579, 684, 711, 739, 746, 796, 824, 846, 847, 851, 881, 918, 957, 979, 999, 1019, 1043, 1066, 1068, 1086, 1124, 1137, 1144, 1155, 1173, 1185, 1195, 1219, 1223, 1257, 1261, 1266, 1287, 1307, 1328, 1333, 1340, 1376, 1402, 1419, 1440, 1455, 1459, 1478, 1481, 1484, 1496, 1499, 1506, 1514, 1529, 1649, 1794, 2964, 2988, 2992, 3065, 3069, 3071, 3095, 3097, 3106, 3137, 3149, 3167, 3181, 3504, 3523, 3597
Zero-point energy: 728 kJ/mol
Entropy at 298.15 K (vibrations below 60 cm^-1 counted as 60): 649.8 J/(mol K)
Rotational constants (GHz): 0.265, 0.190, 0.153

36
C10H16BrN5O2S2
C -2.783 -2.696 2.479
O -1.485 -2.237 2.082
C -1.034 -1.185 2.772
O -1.610 -0.684 3.704
C 0.326 -0.737 2.279
C 0.426 0.786 2.079
C 0.300 0.465 0.578
S -1.583 0.757 0.199
C -1.820 -0.270 -1.191
N -1.419 -1.530 -1.254
S -1.815 -2.107 -2.728
N -2.547 -0.779 -3.332
C -2.477 0.139 -2.403
Br -3.169 1.847 -2.683
N 1.161 1.133 -0.322
C 0.956 2.571 -0.349
C 1.240 0.535 -1.651
C 2.568 0.840 -2.318
N 3.642 0.218 -1.554
N 0.606 -0.923 0.846
H -3.511 -1.900 2.345
H -2.773 -3.002 3.521
H -3.006 -3.534 1.830
H 1.074 -1.187 2.932
H -0.349 1.386 2.546
H 1.416 1.174 2.305
H 0.035 2.845 -0.879
H 1.801 3.050 -0.837
H 0.893 2.950 0.669
H 1.157 -0.545 -1.536
H 0.416 0.889 -2.287
H 2.548 0.408 -3.319
H 2.680 1.923 -2.442
H 4.546 0.544 -1.864
H 3.541 0.470 -0.579
H 0.049 -1.615 0.360

O=S(=O)(c1nc(Cl)c(CCO)c(B(O)O)c1Br)[C@@H]1CC[C@H]1Br, C11H13BBr2ClNO5S:

Harmonic vibrations (cm^-1): 16, 25, 40, 49, 54, 78, 80, 88, 109, 120, 131, 138, 153, 176, 198, 213, 222, 234, 244, 261, 286, 289, 304, 323, 335, 362, 380, 412, 467, 488, 502, 516, 532, 549, 579, 606, 628, 658, 679, 700, 723, 779, 787, 801, 818, 860, 887, 904, 927, 958, 979, 991, 1016, 1028, 1070, 1093, 1096, 1098, 1120, 1152, 1168, 1183, 1193, 1218, 1224, 1248, 1253, 1259, 1263, 1269, 1288, 1304, 1320, 1342, 1364, 1376, 1379, 1416, 1447, 1469, 1486, 1497, 1504, 1530, 1553, 1581, 3040, 3070, 3086, 3091, 3092, 3123, 3126, 3140, 3149, 3164, 3686, 3864, 3886
Zero-point energy: 652 kJ/mol
Entropy at 298.15 K (vibrations below 60 cm^-1 counted as 60): 679.6 J/(mol K)
Rotational constants (GHz): 0.270, 0.096, 0.077

35
C11H13BBr2ClNO5S
O -3.051 0.940 1.590
S -2.084 -0.115 1.557
O -2.512 -1.478 1.425
C -0.924 0.232 0.232
N 0.307 0.514 0.639
C 1.213 0.779 -0.279
Cl 2.796 1.132 0.340
C 0.976 0.799 -1.657
C 2.090 1.077 -2.631
C 2.971 -0.142 -2.856
O 2.148 -1.197 -3.354
C -0.334 0.528 -2.087
B -0.721 0.594 -3.641
O -0.115 -0.184 -4.557
O -1.633 1.489 -4.098
C -1.289 0.229 -1.109
Br -3.054 -0.195 -1.612
C -1.073 0.002 3.008
C -0.080 -1.136 3.314
C -0.583 -1.120 4.778
C -1.842 -0.394 4.284
Br -2.552 1.029 5.370
H 1.680 1.400 -3.586
H 2.720 1.881 -2.253
H 3.439 -0.447 -1.919
H 3.751 0.105 -3.578
H 2.674 -1.991 -3.457
H 0.601 -0.726 -4.198
H -2.099 1.959 -3.406
H -0.640 0.997 3.063
H 0.964 -0.906 3.132
H -0.363 -2.048 2.794
H -0.738 -2.071 5.279
H 0.022 -0.466 5.401
H -2.664 -1.071 4.072

CSc1nc(NC(=O)c2c[nH]c3c2CC[C@@H](/C=N\O)N3)ccc1S, C15H17N5O2S2:

Harmonic vibrations (cm^-1): 12, 23, 30, 51, 61, 70, 80, 102, 120, 138, 156, 170, 181, 191, 206, 215, 230, 242, 253, 280, 313, 317, 332, 361, 388, 397, 409, 438, 444, 449, 466, 505, 537, 556, 587, 620, 638, 643, 659, 682, 689, 697, 709, 725, 743, 748, 759, 798, 810, 858, 872, 893, 897, 916, 918, 938, 949, 981, 990, 991, 1009, 1018, 1058, 1067, 1101, 1112, 1145, 1151, 1164, 1192, 1208, 1221, 1240, 1256, 1284, 1305, 1314, 1332, 1342, 1345, 1354, 1357, 1378, 1386, 1399, 1431, 1444, 1464, 1465, 1480, 1486, 1508, 1546, 1552, 1572, 1613, 1619, 1658, 1702, 1732, 2674, 2999, 3052, 3059, 3065, 3097, 3123, 3156, 3161, 3168, 3194, 3261, 3288, 3535, 3633, 3680, 3845
Zero-point energy: 828 kJ/mol
Entropy at 298.15 K (vibrations below 60 cm^-1 counted as 60): 669.7 J/(mol K)
Rotational constants (GHz): 0.341, 0.096, 0.077

41
C15H17N5O2S2
C 1.693 1.501 -3.710
S 1.063 3.154 -4.025
C -0.015 3.348 -2.651
N -0.093 2.368 -1.760
C -0.900 2.519 -0.703
N -0.873 1.415 0.143
C -1.564 1.212 1.315
O -2.310 2.046 1.801
C -1.322 -0.097 1.943
C -1.792 -0.376 3.203
N -1.396 -1.646 3.531
C -0.686 -2.180 2.490
C -0.610 -1.260 1.477
C 0.054 -1.606 0.177
C 0.267 -3.121 0.112
C 0.804 -3.683 1.433
C 2.112 -3.037 1.807
N 3.266 -3.353 1.365
O 3.172 -4.393 0.423
N -0.203 -3.491 2.482
C -1.678 3.654 -0.491
C -1.607 4.655 -1.450
C -0.772 4.527 -2.552
S -0.637 5.846 -3.715
H 2.227 1.470 -2.765
H 2.373 1.287 -4.532
H 0.883 0.778 -3.697
H -0.241 0.697 -0.167
H -2.361 0.242 3.873
H -1.645 -2.130 4.373
H -0.564 -1.307 -0.673
H 1.016 -1.093 0.068
H 0.965 -3.380 -0.681
H -0.684 -3.615 -0.091
H 0.968 -4.753 1.316
H 2.115 -2.223 2.524
H 4.094 -4.557 0.211
H 0.146 -3.783 3.385
H -2.310 3.727 0.376
H -2.210 5.547 -1.345
H -0.746 5.092 -4.819

[N-]=[N+]=C[C@@H]1CCC[C@H](C(N)=O)C1, C8H13N3O:

Harmonic vibrations (cm^-1): 9, 23, 91, 111, 128, 154, 205, 258, 274, 311, 335, 372, 438, 453, 492, 525, 529, 589, 598, 643, 763, 802, 852, 884, 899, 942, 960, 981, 1056, 1080, 1089, 1105, 1117, 1137, 1167, 1195, 1222, 1256, 1273, 1298, 1307, 1325, 1346, 1367, 1376, 1382, 1387, 1434, 1448, 1487, 1492, 1496, 1509, 1626, 1762, 2118, 3009, 3012, 3017, 3025, 3034, 3040, 3079, 3082, 3084, 3092, 3227, 3610, 3754
Zero-point energy: 554 kJ/mol
Entropy at 298.15 K (vibrations below 60 cm^-1 counted as 60): 459.5 J/(mol K)
Rotational constants (GHz): 1.532, 0.503, 0.422

25
C8H13N3O
N 4.664 0.005 0.655
N 3.742 0.038 -0.020
C 2.681 0.053 -0.761
C 1.357 -0.375 -0.195
C 0.703 -1.443 -1.074
C -0.654 -1.865 -0.522
C -1.582 -0.669 -0.352
C -0.944 0.396 0.539
C -1.850 1.610 0.619
N -2.246 1.972 1.868
O -2.197 2.222 -0.373
C 0.416 0.820 -0.021
H 2.810 0.440 -1.759
H 1.546 -0.813 0.792
H 0.575 -1.034 -2.081
H 1.369 -2.301 -1.159
H -1.113 -2.602 -1.183
H -0.510 -2.356 0.446
H -1.792 -0.213 -1.322
H -2.538 -0.983 0.069
H -0.798 -0.021 1.542
H -2.829 2.783 1.968
H -1.946 1.476 2.683
H 0.252 1.298 -0.990
H 0.881 1.563 0.631